# Conformers, computed (gas phase, atoms numbered as in the SMILES, hydrogens last, from a machine-learned potential, ±0.4 kJ/mol)

## C[C@@H]1CC[C@@](O)(S(N)(=O)=O)CC[C@@H]2CN[C@H](CN)CC[C@H]21

| conformer | shape | ΔE (kJ/mol) |
| --- | --- | --- |
| 1 | C4-C5-O6-H30 45°; C4-C5-S7-N8 -171°; C5-S7-N8-H31 -74°; N15-C16-C17-N18 60°; C16-C17-N18-H44 -167° | 0.00 |
| 2 | C4-C5-O6-H30 178°; C4-C5-S7-N8 -50°; C5-S7-N8-H31 -58°; N15-C16-C17-N18 61°; C16-C17-N18-H44 -167° | 1.84 |
| 3 | C4-C5-O6-H30 46°; C4-C5-S7-N8 -63°; C5-S7-N8-H31 118°; N15-C16-C17-N18 60°; C16-C17-N18-H44 -168° | 10.18 |
| 4 | C4-C5-O6-H30 178°; C4-C5-S7-N8 -48°; C5-S7-N8-H31 127°; N15-C16-C17-N18 62°; C16-C17-N18-H44 50° | 11.88 |
| 5 | C4-C5-O6-H30 178°; C4-C5-S7-N8 -47°; C5-S7-N8-H31 128°; N15-C16-C17-N18 -61°; C16-C17-N18-H44 43° | 12.36 |

## O=C(O)N1CCC[C@@H]2CCCC[C@@]21B(O)O

| conformer | shape | ΔE (kJ/mol) |
| --- | --- | --- |
| 1 | O1-C2-O3-H17 3°; O1-C2-N4-C5 -179°; C12-C13-B14-O15 151°; C13-B14-O15-H33 -171°; C13-B14-O16-H34 -41°; C7 on C8 axial; B14 on C13 axial; N4 on C13 equatorial | 0.00 |
| 2 | O1-C2-O3-H17 -4°; O1-C2-N4-C5 -15°; C12-C13-B14-O15 17°; C13-B14-O15-H33 177°; C13-B14-O16-H34 11°; C7 on C8 axial; B14 on C13 axial; N4 on C13 equatorial | 8.28 |
| 3 | O1-C2-O3-H17 0°; O1-C2-N4-C5 -172°; C12-C13-B14-O15 7°; C13-B14-O15-H33 -24°; C13-B14-O16-H34 179°; C7 on C8 axial; B14 on C13 axial; N4 on C13 equatorial | 16.48 |
| 4 | O1-C2-O3-H17 -6°; O1-C2-N4-C5 -16°; C12-C13-B14-O15 13°; C13-B14-O15-H33 -11°; C13-B14-O16-H34 10°; C7 on C8 axial; B14 on C13 axial; N4 on C13 equatorial | 20.88 |
| 5 | O1-C2-O3-H17 2°; O1-C2-N4-C5 -178°; C12-C13-B14-O15 145°; C13-B14-O15-H33 -169°; C13-B14-O16-H34 -44° | 25.87 |

## O=C(O)N1CCC[C@@H]2CCCC[C@]21B(O)O

| conformer | shape | ΔE (kJ/mol) |
| --- | --- | --- |
| 1 | O1-C2-O3-H17 -1°; O1-C2-N4-C5 164°; C12-C13-B14-O15 -11°; C13-B14-O15-H33 18°; C13-B14-O16-H34 -177°; C7 on C8 equatorial; B14 on C13 axial; N4 on C13 equatorial | 0.00 |
| 2 | O1-C2-O3-H17 1°; O1-C2-N4-C5 -6°; C12-C13-B14-O15 -157°; C13-B14-O15-H33 -176°; C13-B14-O16-H34 12°; C7 on C8 equatorial; B14 on C13 axial; N4 on C13 equatorial | 12.84 |
| 3 | O1-C2-O3-H17 1°; O1-C2-N4-C5 -5°; C12-C13-B14-O15 -108°; C13-B14-O15-H33 178°; C13-B14-O16-H34 -179°; C7 on C8 equatorial; B14 on C13 axial; N4 on C13 equatorial | 28.63 |
| 4 | O1-C2-O3-H17 0°; O1-C2-N4-C5 176°; C12-C13-B14-O15 177°; C13-B14-O15-H33 -176°; C13-B14-O16-H34 179° | 29.58 |

## CC(C)c1ccccc1C1CC1

| conformer | shape | ΔE (kJ/mol) |
| --- | --- | --- |
| 1 | C1-C2-C4-C5 61°; C8-C9-C10-C11 36° | 0.00 |
| 2 | C1-C2-C4-C5 84°; C8-C9-C10-C11 34° | 0.16 |
| 3 | C1-C2-C4-C5 -131°; C8-C9-C10-C11 -101° | 11.74 |
| 4 | C1-C2-C4-C5 62°; C8-C9-C10-C11 142° | 16.39 |

## Nc1nccc2ncnc(CCc3onnc3S)c12

| conformer | shape | ΔE (kJ/mol) |
| --- | --- | --- |
| 1 | H20-N1-C2-N3 -9°; N9-C10-C11-C12 57°; C10-C11-C12-C13 52°; C11-C12-C13-O14 65°; N16-C17-S18-H29 -137° | 0.00 |
| 2 | H20-N1-C2-N3 -147°; N9-C10-C11-C12 -4°; C10-C11-C12-C13 72°; C11-C12-C13-O14 65°; N16-C17-S18-H29 50° | 1.45 |
| 3 | H20-N1-C2-N3 -12°; N9-C10-C11-C12 -13°; C10-C11-C12-C13 -65°; C11-C12-C13-O14 -65°; N16-C17-S18-H29 -47° | 1.63 |
| 4 | H20-N1-C2-N3 12°; N9-C10-C11-C12 11°; C10-C11-C12-C13 178°; C11-C12-C13-O14 64°; N16-C17-S18-H29 80° | 4.77 |
| 5 | H20-N1-C2-N3 -11°; N9-C10-C11-C12 89°; C10-C11-C12-C13 -53°; C11-C12-C13-O14 123°; N16-C17-S18-H29 -101° | 9.59 |

## O=S(=O)(N[C@@H](O)c1cc2c(cn1)[C@@H](Cl)CS2)C1CCCC1

| conformer | shape | ΔE (kJ/mol) |
| --- | --- | --- |
| 1 | O1-S2-N4-C5 180°; S2-N4-C5-O6 83°; N4-C5-O6-H24 125°; N4-C5-C7-C8 53°; O1-S2-C17-C18 -64°; hydrogen bond O6-H···N12 1.93 Å | 0.00 |
| 2 | O1-S2-N4-C5 51°; S2-N4-C5-O6 80°; N4-C5-O6-H24 128°; N4-C5-C7-C8 50°; O1-S2-C17-C18 63°; hydrogen bond O6-H···N12 1.92 Å | 0.89 |
| 3 | O1-S2-N4-C5 45°; S2-N4-C5-O6 100°; N4-C5-O6-H24 122°; N4-C5-C7-C8 55°; O1-S2-C17-C18 -44°; hydrogen bond O6-H···N12 1.93 Å | 7.55 |
| 4 | O1-S2-N4-C5 -153°; S2-N4-C5-O6 74°; N4-C5-O6-H24 -59°; N4-C5-C7-C8 -166°; O1-S2-C17-C18 -56°; hydrogen bond O6-H···O3 2.18 Å | 11.22 |
| 5 | O1-S2-N4-C5 153°; S2-N4-C5-O6 -63°; N4-C5-O6-H24 80°; N4-C5-C7-C8 68°; O1-S2-C17-C18 -63° | 12.98 |